# Geometry, calculated (isolated molecules, Å, at the energy minimum)

## CS[C@@H]1CC[C@@H](NC[C@]23CCCC[C@@H]2CNCO3)CNC1, C16H31N3OS

52
C16H31N3OS
C -1.903 -1.791 -4.173
S -2.000 -3.069 -2.908
C -0.756 -2.440 -1.737
C 0.620 -2.284 -2.405
C 1.863 -2.366 -1.504
C 1.787 -1.652 -0.155
N 1.244 -0.314 -0.355
C 0.952 0.436 0.853
C 0.022 1.613 0.515
C 0.751 2.700 -0.267
C 1.782 3.436 0.587
C 1.161 3.987 1.869
C 0.433 2.895 2.649
C -0.612 2.217 1.770
C -1.448 1.181 2.527
N -1.996 0.211 1.569
C -2.247 0.833 0.289
O -1.027 1.127 -0.358
C 1.065 -2.520 0.894
N -0.362 -2.725 0.738
C -0.794 -3.349 -0.500
H -2.717 -1.972 -4.871
H -0.960 -1.831 -4.713
H -2.031 -0.806 -3.727
H -1.128 -1.462 -1.419
H 0.715 -3.060 -3.166
H 0.635 -1.331 -2.936
H 2.696 -1.953 -2.075
H 2.105 -3.414 -1.315
H 2.814 -1.540 0.214
H 0.375 -0.375 -0.869
H 0.469 -0.171 1.624
H 1.886 0.810 1.278
H -0.003 3.408 -0.620
H 1.219 2.249 -1.141
H 2.218 4.249 0.005
H 2.605 2.764 0.840
H 0.443 4.771 1.610
H 1.926 4.450 2.492
H -0.055 3.317 3.531
H 1.148 2.151 3.011
H -1.284 3.003 1.409
H -0.824 0.646 3.246
H -2.230 1.701 3.091
H -2.835 -0.227 1.923
H -2.783 0.134 -0.352
H -2.842 1.755 0.374
H 1.553 -3.500 0.898
H 1.225 -2.102 1.889
H -0.867 -1.859 0.901
H -1.822 -3.689 -0.359
H -0.186 -4.242 -0.670

Rotational constants (GHz): 0.485, 0.177, 0.170

## CS[C@@H]1CC[C@@H](NC[C@]23CCCC[C@H]2CNCO3)CNC1, C16H31N3OS

52
C16H31N3OS
C -4.550 -3.623 2.109
S -2.840 -4.173 2.238
C -1.968 -2.583 2.197
C -0.501 -2.895 1.863
C 0.496 -1.868 2.397
C 0.288 -0.438 1.918
N 0.607 -0.337 0.498
C 0.584 1.019 -0.019
C 0.893 1.039 -1.515
C 2.240 0.382 -1.822
C 3.416 1.217 -1.321
C 3.377 2.620 -1.914
C 2.048 3.307 -1.604
C 0.833 2.484 -2.043
C 0.659 2.494 -3.564
N -0.448 1.655 -4.011
C -0.293 0.327 -3.491
O -0.186 0.266 -2.075
C -1.121 0.089 2.257
N -1.636 -0.446 3.511
C -2.126 -1.839 3.520
H -5.165 -4.519 2.080
H -4.847 -3.025 2.968
H -4.705 -3.058 1.192
H -2.425 -2.010 1.390
H -0.244 -3.862 2.303
H -0.399 -3.017 0.783
H 0.456 -1.867 3.487
H 1.503 -2.174 2.109
H 1.016 0.183 2.448
H -0.051 -0.886 -0.044
H -0.387 1.519 0.104
H 1.326 1.605 0.528
H 2.244 -0.608 -1.371
H 2.345 0.255 -2.902
H 4.351 0.720 -1.583
H 3.390 1.276 -0.230
H 4.199 3.222 -1.525
H 3.522 2.557 -2.996
H 1.991 3.494 -0.529
H 2.006 4.285 -2.089
H -0.070 2.939 -1.622
H 1.562 2.134 -4.060
H 0.495 3.516 -3.908
H -1.322 2.040 -3.671
H -1.164 -0.274 -3.738
H 0.591 -0.116 -3.956
H -1.081 1.172 2.371
H -1.773 -0.103 1.393
H -2.364 0.162 3.851
H -3.179 -1.844 3.805
H -1.594 -2.412 4.285

Rotational constants (GHz): 0.546, 0.125, 0.115